Calculated effects of one substituent (isolated molecules, 298.15 K, from a machine-learned potential, ±0.5 kcal/mol):

Bond dissociation enthalpy

substituent	molecule	product	bond dissociation enthalpy (kcal/mol)
amino	CCc1cc(N)n[nH]1	CCc1[c]c(N)n[nH]1 + [H]	120.5
mercapto	CCc1cc(S)n[nH]1	CCc1[c]c(S)n[nH]1 + [H]	121.0
methylsulfonyl	CCc1cc(S(C)(=O)=O)n[nH]1	CCc1[c]c(S(C)(=O)=O)n[nH]1 + [H]	122.5
aminomethyl	CCc1cc(CN)n[nH]1	CCc1[c]c(CN)n[nH]1 + [H]	120.0
benzyl	CCc1cc(Cc2ccccc2)n[nH]1	CCc1[c]c(Cc2ccccc2)n[nH]1 + [H]	120.2
methoxycarbonyl	CCc1cc(C(=O)OC)n[nH]1	CCc1[c]c(C(=O)OC)n[nH]1 + [H]	121.8
ethynyl	C#Cc1cc(CC)[nH]n1	C#Cc1[c]c(CC)[nH]n1 + [H]	121.2
hydroxymethyl	CCc1cc(CO)n[nH]1	CCc1[c]c(CO)n[nH]1 + [H]	120.5
acetoxy	CCc1cc(OC(C)=O)n[nH]1	CCc1[c]c(OC(C)=O)n[nH]1 + [H]	121.0
bromo	CCc1cc(Br)n[nH]1	CCc1[c]c(Br)n[nH]1 + [H]	121.7
acetyl	CCc1cc(C(C)=O)n[nH]1	CCc1[c]c(C(C)=O)n[nH]1 + [H]	121.8
cyano	CCc1cc(C#N)n[nH]1	CCc1[c]c(C#N)n[nH]1 + [H]	121.8
formyl	CCc1cc(C=O)n[nH]1	CCc1[c]c(C=O)n[nH]1 + [H]	121.9
vinyl	C=Cc1cc(CC)[nH]n1	C=Cc1[c]c(CC)[nH]n1 + [H]	120.1
dimethylamino	CCc1cc(N(C)C)n[nH]1	CCc1[c]c(N(C)C)n[nH]1 + [H]	119.8
isopropyl	CCc1cc(C(C)C)n[nH]1	CCc1[c]c(C(C)C)n[nH]1 + [H]	119.7
fluoro	CCc1cc(F)n[nH]1	CCc1[c]c(F)n[nH]1 + [H]	122.0
tert-butyl	CCc1cc(C(C)(C)C)n[nH]1	CCc1[c]c(C(C)(C)C)n[nH]1 + [H]	119.8
phenyl	CCc1cc(-c2ccccc2)n[nH]1	CCc1[c]c(-c2ccccc2)n[nH]1 + [H]	119.8
chloro	CCc1cc(Cl)n[nH]1	CCc1[c]c(Cl)n[nH]1 + [H]	121.8

substituent	molecule	product	bond dissociation enthalpy (kcal/mol)
mercapto	Oc1ccc2cccc(S)c2c1	Oc1ccc2cc[c]c(S)c2c1 + [H]	112.6
cyclopropyl	Oc1ccc2cccc(C3CC3)c2c1	Oc1ccc2cc[c]c(C3CC3)c2c1 + [H]	112.5
amino	Nc1cccc2ccc(O)cc12	Nc1[c]ccc2ccc(O)cc12 + [H]	113.2
phenyl	Oc1ccc2cccc(-c3ccccc3)c2c1	Oc1ccc2cc[c]c(-c3ccccc3)c2c1 + [H]	112.9
bromo	Oc1ccc2cccc(Br)c2c1	Oc1ccc2cc[c]c(Br)c2c1 + [H]	113.7
formyl	O=Cc1cccc2ccc(O)cc12	O=Cc1[c]ccc2ccc(O)cc12 + [H]	113.2
H	Oc1ccc2ccccc2c1	Oc1ccc2cc[c]cc2c1 + [H]	112.7
methoxy	COc1cccc2ccc(O)cc12	COc1[c]ccc2ccc(O)cc12 + [H]	112.8
ethyl	CCc1cccc2ccc(O)cc12	CCc1[c]ccc2ccc(O)cc12 + [H]	112.2
acetamido	CC(=O)Nc1cccc2ccc(O)cc12	CC(=O)Nc1[c]ccc2ccc(O)cc12 + [H]	113.2
chloro	Oc1ccc2cccc(Cl)c2c1	Oc1ccc2cc[c]c(Cl)c2c1 + [H]	114.3
vinyl	C=Cc1cccc2ccc(O)cc12	C=Cc1[c]ccc2ccc(O)cc12 + [H]	112.7
methylthio	CSc1cccc2ccc(O)cc12	CSc1[c]ccc2ccc(O)cc12 + [H]	113.1
aminomethyl	NCc1cccc2ccc(O)cc12	NCc1[c]ccc2ccc(O)cc12 + [H]	112.4
benzyl	Oc1ccc2cccc(Cc3ccccc3)c2c1	Oc1ccc2cc[c]c(Cc3ccccc3)c2c1 + [H]	112.5
carbamoyl	NC(=O)c1cccc2ccc(O)cc12	NC(=O)c1[c]ccc2ccc(O)cc12 + [H]	110.9
nitro	O=[N+]([O-])c1cccc2ccc(O)cc12	O=[N+]([O-])c1[c]ccc2ccc(O)cc12 + [H]	114.9
fluoro	Oc1ccc2cccc(F)c2c1	Oc1ccc2cc[c]c(F)c2c1 + [H]	115.4
tert-butyl	CC(C)(C)c1cccc2ccc(O)cc12	CC(C)(C)c1[c]ccc2ccc(O)cc12 + [H]	109.8
trifluoromethyl	Oc1ccc2cccc(C(F)(F)F)c2c1	Oc1ccc2cc[c]c(C(F)(F)F)c2c1 + [H]	113.8

Deprotonation enthalpy

substituent	molecule	product	deprotonation enthalpy (kcal/mol)
bromo	CC(=O)COC(=O)OCBr	CC(=O)[CH-]OC(=O)OCBr	355.3
dimethylamino	CC(=O)COC(=O)OCN(C)C	CC(=O)[CH-]OC(=O)OCN(C)C	360.6
phenyl	CC(=O)COC(=O)OCc1ccccc1	CC(=O)[CH-]OC(=O)OCc1ccccc1	354.9
2-thienyl	CC(=O)COC(=O)OCc1cccs1	CC(=O)[CH-]OC(=O)OCc1cccs1	355.5
methyl	CCOC(=O)OCC(C)=O	CCOC(=O)O[CH-]C(C)=O	360.1
trimethylsilyl	CC(=O)COC(=O)OC[Si](C)(C)C	CC(=O)[CH-]OC(=O)OC[Si](C)(C)C	355.5
ethyl	CCCOC(=O)OCC(C)=O	CCCOC(=O)O[CH-]C(C)=O	361.0
H	COC(=O)OCC(C)=O	COC(=O)O[CH-]C(C)=O	359.8